Geometry of COc1ccc(C[C@H](C#N)[Si](C)(C)C)cc1, C13H19NOSi, calculated (isolated molecules, Å, at the energy minimum)

35
COc1ccc(C[C@H](C#N)[Si](C)(C)C)cc1
H -0.0602 -1.6349 -2.6404
H 3.1841 1.3888 -0.6495
C 1.0633 -1.6385 0.4326
H 4.0432 2.2700 1.2805
H -3.7395 1.8236 -1.0071
H -3.2106 -1.2108 1.9194
C 0.7664 -0.9931 -0.7707
H -2.4075 -0.9440 -2.1934
H -1.6739 1.6379 1.8076
C -1.5837 -0.4555 -1.6618
Si -2.3197 0.0815 0.0235
H 5.1733 1.1790 0.4407
O 3.8461 0.2558 1.7420
C 2.5975 0.5420 -0.3288
H -0.7703 -2.3907 -1.2264
H 5.3639 1.4915 2.1793
H 0.4785 -2.4984 0.7344
H -4.6127 0.2928 -0.9081
H -0.9127 2.0888 0.2810
H 1.3671 0.6057 -2.0713
H -1.7332 -1.9570 1.3217
N -1.0090 1.7283 -2.9803
C 2.0929 -1.2050 1.2510
H -3.2546 -2.1789 0.4491
C 2.8620 -0.1033 0.8762
C 4.6449 1.3648 1.3773
C 1.5592 0.0893 -1.1404
C -0.3932 -1.4453 -1.6183
H -0.2536 0.7550 1.2321
C -2.6550 -1.4638 1.0148
H 2.3203 -1.7054 2.1814
C -1.1760 1.2440 0.9193
H -4.4127 1.2891 0.5324
C -3.9198 0.9495 -0.3799
C -1.2647 0.7470 -2.4196

Rotational constants (GHz): 0.812, 0.282, 0.262